Computed enthalpies of homolysis (gas phase, 298.15 K, machine-learned potential, ±2 kJ/mol)

CS(=O)(=O)c1ccccc1-c1ccccc1

| bond | radicals formed | enthalpy of homolysis (kJ/mol) |
| --- | --- | --- |
| C-S | methyl radical ([CH3]) + O=[S](=O)c1ccccc1-c1ccccc1 | 304.2 |
| C-S | C[S](=O)=O + [c]1ccccc1-c1ccccc1 | 335.4 |
| C-H | [CH2]S(=O)(=O)c1ccccc1-c1ccccc1 + hydrogen atom ([H]) | 435.3 |
| C-H | CS(=O)(=O)c1ccccc1-c1c[c]ccc1 + hydrogen atom ([H]) | 471.7 |
| C-H | CS(=O)(=O)c1cc[c]cc1-c1ccccc1 + hydrogen atom ([H]) | 472.5 |
| C-H | CS(=O)(=O)c1ccccc1-c1cc[c]cc1 + hydrogen atom ([H]) | 472.6 |
| C-H | CS(=O)(=O)c1ccccc1-c1[c]cccc1 + hydrogen atom ([H]) | 472.6 |
| C-H | CS(=O)(=O)c1ccc[c]c1-c1ccccc1 + hydrogen atom ([H]) | 473.9 |
| C-H | CS(=O)(=O)c1c[c]ccc1-c1ccccc1 + hydrogen atom ([H]) | 474.3 |
| C-H | CS(=O)(=O)c1[c]cccc1-c1ccccc1 + hydrogen atom ([H]) | 480.1 |
| C-C | CS(=O)(=O)c1[c]cccc1 + phenyl radical ([c]1ccccc1) | 489.4 |

CS(=O)(=O)c1ccccc1Br

| bond | radicals formed | enthalpy of homolysis (kJ/mol) |
| --- | --- | --- |
| C-S | methyl radical ([CH3]) + O=[S](=O)c1ccccc1Br | 302.8 |
| C-Br | CS(=O)(=O)c1[c]cccc1 + bromine atom ([Br]) | 333.7 |
| C-S | C[S](=O)=O + Brc1[c]cccc1 | 335.5 |
| C-H | [CH2]S(=O)(=O)c1ccccc1Br + hydrogen atom ([H]) | 435.9 |
| C-H | CS(=O)(=O)c1cc[c]cc1Br + hydrogen atom ([H]) | 473.6 |
| C-H | CS(=O)(=O)c1c[c]ccc1Br + hydrogen atom ([H]) | 476.2 |
| C-H | CS(=O)(=O)c1ccc[c]c1Br + hydrogen atom ([H]) | 477.2 |
| C-H | CS(=O)(=O)c1[c]cccc1Br + hydrogen atom ([H]) | 480.4 |